Calculated conformers of CO[C@H]1ON[C@@H](B(O)O)[C@@H]1Sc1nnc(S(C)(=O)=O)s1 (isolated molecules, atoms numbered as in the SMILES, hydrogens last, ±0.4 kJ/mol):

| conformer | shape | relative energy (kJ/mol) |
| --- | --- | --- |
| 1 | C1-O2-C3-O4 66°; N5-C6-B7-O8 -118°; C6-B7-O8-H27 -177°; C6-B7-O9-H28 -180°; C6-C10-S11-C12 71° | 0.00 |
| 2 | C1-O2-C3-O4 67°; N5-C6-B7-O8 -132°; C6-B7-O8-H27 -169°; C6-B7-O9-H28 179°; C6-C10-S11-C12 61°; hydrogen bond O8-H···O19 2.08 Å | 0.63 |
| 3 | C1-O2-C3-O4 73°; N5-C6-B7-O8 160°; C6-B7-O8-H27 0°; C6-B7-O9-H28 -3°; C6-C10-S11-C12 174° | 3.50 |
| 4 | C1-O2-C3-O4 70°; N5-C6-B7-O8 -159°; C6-B7-O8-H27 -177°; C6-B7-O9-H28 178°; C6-C10-S11-C12 175° | 7.11 |
| 5 | C1-O2-C3-O4 66°; N5-C6-B7-O8 -166°; C6-B7-O8-H27 2°; C6-B7-O9-H28 0°; C6-C10-S11-C12 171° | 11.99 |